Reaction enthalpies from bond strengths (computed, isolated molecules, 298.15 K, bond dissociation enthalpies in kJ/mol, ±2 kJ/mol)

CC(C)CS + C -> CC(C)(C)CS + [H][H]; broken C-H in CC(C)CS 397.8, C-H in C 438.0; formed C-C in CC(C)(C)CS 358.5, H-H in [H][H] 435.4; ΔH 835.8 - 793.9 = 41.9 kJ/mol

N#Cc1ccc(CCO)cc1 + Br -> N#Cc1ccc(C(Br)CO)cc1 + [H][H]; broken C-H in N#Cc1ccc(CCO)cc1 374.4, Br-H in Br 364.7; formed C-Br in N#Cc1ccc(C(Br)CO)cc1 251.7, H-H in [H][H] 435.4; ΔH 739.1 - 687.1 = 52.0 kJ/mol

C=CN1CCC(N)CC1=O + [H][H] -> N + C=CN1CCCCC1=O; broken N-C in C=CN1CCC(N)CC1=O 363.9, H-H in [H][H] 435.4; formed N-H in N 448.6, C-H in C=CN1CCCCC1=O 416.0; ΔH 799.3 - 864.6 = -65.3 kJ/mol